# Calculated proton affinities of CSc1ccncc1C(=O)O (gas phase, 298.15 K, ±0.5 kcal/mol)

ion formed,atom,proton affinity (kcal/mol)
CSc1cc[nH+]cc1C(=O)O,N,224.8
CSc1ccncc1C(O)=[OH+],O,205.6
C[SH+]c1ccncc1C(=O)O,S,201.3